**Electron affinities of radicals (calculated, isolated molecules, 298.15 K, from a machine-learned potential, ±2 kJ/mol)**

radical,anion,electron affinity (kJ/mol)
[C]#CCC1C(=O)NC1C(F)F,[C-]#CCC1C(=O)NC1C(F)F,337
C#CC[C]1C(=O)NC1C(F)F,C#CC[C-]1C(=O)NC1C(F)F,221
C#CCC1C(=O)[N]C1C(F)F,C#CCC1C(=O)[N-]C1C(F)F,325
[C]#CCC1C(=O)NC1CCl,[C-]#CCC1C(=O)NC1CCl,331
C#CC[C]1C(=O)NC1CCl,C#CC[C-]1C(=O)NC1CCl,207
C#CCC1C(=O)[N]C1CCl,C#CCC1C(=O)[N-]C1CCl,309
[C]#CCC1C(=O)NC1COC,[C-]#CCC1C(=O)NC1COC,316
C#CC[C]1C(=O)NC1COC,C#CC[C-]1C(=O)NC1COC,187
C#CCC1C(=O)[N]C1COC,C#CCC1C(=O)[N-]C1COC,292
[C]#CCC1C(=O)NC1c1ccc(Cl)cc1,[C-]#CCC1C(=O)NC1c1ccc(Cl)cc1,339
C#CC[C]1C(=O)NC1c1ccc(Cl)cc1,C#CC[C-]1C(=O)NC1c1ccc(Cl)cc1,209
C#CCC1C(=O)[N]C1c1ccc(Cl)cc1,C#CCC1C(=O)[N-]C1c1ccc(Cl)cc1,322
[C]#CCC1CC(=O)N1,[C-]#CCC1CC(=O)N1,324
C#CCC1[CH]C(=O)N1,C#CCC1[CH-]C(=O)N1,186
C#CCC1CC(=O)[N]1,C#CCC1CC(=O)[N-]1,288
[C]#CCC1NC(=O)C1CC(=O)O,[C-]#CCC1NC(=O)C1CC(=O)O,351
C#CCC1[N]C(=O)C1CC(=O)O,C#CCC1[N-]C(=O)C1CC(=O)O,301
C#CCC1NC(=O)[C]1CC(=O)O,C#CCC1NC(=O)[C-]1CC(=O)O,192
C#CCC1NC(=O)C1[CH]C(=O)O,C#CCC1NC(=O)C1[CH-]C(=O)O,223
C#CCC1NC(=O)C1CC([O])=O,C#CCC1NC(=O)C1CC(=O)[O-],377
[C]#CCC1NC(=O)C1[SiH3],[C-]#CCC1NC(=O)C1[SiH3],331
C#CCC1[N]C(=O)C1[SiH3],C#CCC1[N-]C(=O)C1[SiH3],306
C#CCC1NC(=O)[C]1[SiH3],C#CCC1NC(=O)[C-]1[SiH3],232
C=C(C)[C]1C(=O)NC1CO,C=C(C)[C-]1C(=O)NC1CO,194
C=C(C)C1C(=O)[N]C1CO,C=C(C)C1C(=O)[N-]C1CO,312
C=C(C)C1C(=O)NC1C[O],C=C(C)C1C(=O)NC1C[O-],245